Electron affinities of radicals (calculated, isolated molecules, 298.15 K, ±0.5 kcal/mol)

{"radical": "[O]P(=O)(O)OC=CCC(=O)O", "anion": "O=C(O)CC=COP(=O)([O-])O", "electron_affinity_kcal_per_mol": 108.6}